Isomers (computed, isolated molecules, 298.15 K)

C12H13ClO (±0.2 kcal/mol)

isomer: relative enthalpy (kcal/mol)
Clc1ccc([C@@H]2CC[C@@H]2[C@H]2CO2)cc1: 2.2
Clc1ccc([C@@H]2CC[C@@H]2[C@@H]2CO2)cc1: 1.3
Clc1ccc([C@@H]2CC[C@H]2[C@H]2CO2)cc1: 0.2
Clc1ccc([C@@H]2CC[C@H]2[C@@H]2CO2)cc1: 0.0

C3H5N3O4 (±0.2 kcal/mol)

NC(=O)/C(C[N+](=O)[O-])=N\O: 2.3
NC(=O)/C(C[N+](=O)[O-])=N/O: 0.0

C17H24N2 (±0.3 kcal/mol)

c1ccc(/N=N/[C@@]23CCCCC[C@H]2CCCC3)cc1: 0.3
c1ccc(/N=N/[C@@]23CCCCC[C@@H]2CCCC3)cc1: 0.0

C11H14BrN3O3S (±0.8 kcal/mol)

C#CCN(C)c1c(C)nc(Br)c(OC)c1S(N)(=O)=O: 56.3
C[C@@]1(Br)N[C@@H]2SCO[C@@H]2[C@@H](CC(=O)n2cccn2)O1: 0.0

C10H16F2O (±0.2 kcal/mol)

C[C@@]1(C(F)F)OCC[C@H]2CCC[C@@H]21: 2.2
C[C@@]1(C(F)F)OCC[C@@H]2CCC[C@H]21: 1.0
C[C@@]1(C(F)F)OCC[C@H]2CCC[C@H]21: 0.6
C[C@@]1(C(F)F)OCC[C@@H]2CCC[C@@H]21: 0.0

C11H20N2O2S (±0.3 kcal/mol)

C[C@@]12C[C@@H]3CNC[C@H]3C[C@H]1C[C@H]2S(N)(=O)=O: 12.2
C[C@@]12C[C@H]3CNC[C@@H]3C[C@@H]1C[C@@H]2S(N)(=O)=O: 4.2
C[C@@]12C[C@@H]3CNC[C@H]3C[C@@H]1C[C@@H]2S(N)(=O)=O: 1.4
C[C@@]12C[C@@H]3CNC[C@@H]3C[C@@H]1C[C@H]2S(N)(=O)=O: 0.0

C7H12F2O (±0.5 kcal/mol)

CC(C)(C)[C@@H]1[C@@H](F)[C@]1(O)F: 29.0
O[C@@H](CC(F)F)C1CCC1: 19.2
CO[C@@H]1CCC[C@H]1C(F)F: 11.1
FC(F)C[C@@H]1CCCOC1: 7.3
OCC(F)(F)C1CCCC1: 0.0

C7H15NSi (±0.19 kcal/mol)

CC(C)(C)/N=C\C=C/[SiH3]: 8.6
CC(C)(C)/N=C\C=C\[SiH3]: 6.4
CC(C)(C)/N=C/C=C\[SiH3]: 0.8
CC(C)(C)/N=C/C=C/[SiH3]: 0.0